Calculated electron affinities of radicals (gas phase, 298.15 K, from a machine-learned potential, ±2 kJ/mol):

radical: anion; electron affinity (kJ/mol)
- [NH]CNC(=O)CC(F)(F)F: [NH-]CNC(=O)CC(F)(F)F; 169.0
- O=C([CH]Cl)NCc1ccncc1: O=C([CH-]Cl)NCc1ccncc1; 198.4
- COCN=C[CH]C(=O)OC: COCN=C[CH-]C(=O)OC; 239.3
- [CH2]S(=O)(=O)c1cnc(O)cn1: [CH2-]S(=O)(=O)c1cnc(O)cn1; 239.4
- NCNC(=O)[CH]C(F)(F)F: NCNC(=O)[CH-]C(F)(F)F; 253.7
- O=CN1CCC(F)[CH]C1=O: O=CN1CCC(F)[CH-]C1=O; 264.9
- [C]#CCC[SiH2]c1ccco1: [C-]#CCC[SiH2]c1ccco1; 308.4
- NC[N]C(=O)CC(F)(F)F: NC[N-]C(=O)CC(F)(F)F; 316.4
- O=C(CCl)[N]Cc1ccncc1: O=C(CCl)[N-]Cc1ccncc1; 327.8
- CS(=O)(=O)c1cnc([O])cn1: CS(=O)(=O)c1cnc([O-])cn1; 373.6